**Isomers, calculated (isolated molecules, 298.15 K)**

C10H18NP (±0.9 kJ/mol)

isomer: relative enthalpy (kJ/mol)
CP(C)[C@H]1CC[C@@H](CC#N)CC1: 5
CP(C)[C@H]1CC[C@H](CC#N)CC1: 0

C7H8O2 (±0.8 kJ/mol)

O=C/C=C/C=C\C=C/O: 9
O=C/C=C/C=C\C=C\O: 6
O=C/C=C/C=C/C=C\O: 2
O=C/C=C/C=C/C=C/O: 0

C7H14N2O4S (±3 kJ/mol)

C[C@@H]1NCC[C@H]([N+](=O)[O-])[C@H]1S(C)(=O)=O: 348
C[C@@H]1CCC[C@H]1[C@@H]([N+](=O)[O-])S(N)(=O)=O: 336
NS(=O)(=O)[C@H]1C[C@@](/C=N/O)(CCO)C1: 304
O=S(=O)(N[C@@H](O)[C@@H]1CN1)[C@@H]1CCOC1: 239
CC(=O)NN1CCO[C@@H](S(C)(=O)=O)C1: 209
NS(=O)(=O)[C@@]12CNCC[C@@H]1COCO2: 156
NS(=O)(=O)[C@@]1(CO)C[C@@H]2CCO[C@@H]2N1: 99
CCOC(=O)N[C@@]1(S(N)(=O)=O)C[C@H]1C: 83
COC(=O)[C@@H]1CCN[C@@H](S(N)(=O)=O)C1: 56
CC(=O)N[C@@H]1COC[C@H](S(N)(=O)=O)C1: 53
COC(=O)[C@@H]1CC[C@@H](S(N)(=O)=O)[C@@H]1N: 40
CC(=O)N[C@@H]1CCC[C@@]1(O)S(N)(=O)=O: 0

C15H29NOSi (±1.2 kJ/mol)

C[Si](C)(C)C[C@@]12C[C@@H](O)[C@@H]3CCC[C@]31CCCN2: 30
C[Si](C)(C)C[C@@]12C[C@H](O)[C@@H]3CCC[C@@]31CCCN2: 21
C[Si](C)(C)C[C@@]12C[C@@H](O)[C@@H]3CCC[C@@]31CCCN2: 15
C[Si](C)(C)C[C@@]12C[C@@H](O)[C@H]3CCC[C@]31CCCN2: 0

C6H11N7O5S (±1.2 kJ/mol)

C[C@@H](C/C(=N\O)[N+](=O)[O-])n1nnc(S(N)(=O)=O)c1N: 9
C[C@@H](C/C(=N/O)[N+](=O)[O-])n1nnc(S(N)(=O)=O)c1N: 0

C11H21N5O2 (±1.2 kJ/mol)

CN[C@@H](N)[C@@H]1CC[C@](C(C)=O)(C(=O)N[C@H]2CN2)N1: 15
CN[C@@H](N)[C@H]1CC[C@@](C(C)=O)(C(=O)N[C@H]2CN2)N1: 3
CN[C@@H](N)[C@@H]1CC[C@@](C(C)=O)(C(=O)N[C@@H]2CN2)N1: 2
CN[C@@H](N)[C@H]1CC[C@@](C(C)=O)(C(=O)N[C@@H]2CN2)N1: 0

C6H8N2O3 (±2 kJ/mol)

COC(=O)C/C(CC#N)=N/O: 22
O=C(CCO)Nc1cnoc1: 0

C9H13BF5N3O6 (±1.4 kJ/mol)

CC(=O)N/C(=N/O)O[C@@H]1C[C@](OC(F)(F)F)(B(O)O)CN1C(F)F: 24
CC(=O)N/C(=N/O)O[C@@H]1C[C@@](OC(F)(F)F)(B(O)O)CN1C(F)F: 22
CC(=O)N/C(=N\O)O[C@@H]1C[C@](OC(F)(F)F)(B(O)O)CN1C(F)F: 3
CC(=O)N/C(=N\O)O[C@@H]1C[C@@](OC(F)(F)F)(B(O)O)CN1C(F)F: 0